**Calculated proton affinities (isolated molecules, 298.15 K, ±0.8 kcal/mol)**

CC(C)C12CCNC1CC(CCCc1snc3c1NCC3)SC2

{"ion_formed": "CC(C)C12CC[NH2+]C1CC(CCCc1snc3c1NCC3)SC2", "atom": "N", "proton_affinity_kcal_per_mol": 241.0}
{"ion_formed": "CC(C)C12CCNC1CC(CCCc1snc3c1[NH2+]CC3)SC2", "atom": "N", "proton_affinity_kcal_per_mol": 228.2}
{"ion_formed": "CC(C)C12CCNC1CC(CCCc1s[nH+]c3c1NCC3)SC2", "atom": "N", "proton_affinity_kcal_per_mol": 224.0}

CC(C)C12CCOCC1CCCC(Cc1nn[nH]c1[Si](C)(C)C)C2

{"ion_formed": "CC(C)C12CCOCC1CCCC(Cc1[nH+]n[nH]c1[Si](C)(C)C)C2", "atom": "N", "proton_affinity_kcal_per_mol": 230.5}
{"ion_formed": "CC(C)C12CCOCC1CCCC(Cc1n[nH+][nH]c1[Si](C)(C)C)C2", "atom": "N", "proton_affinity_kcal_per_mol": 216.3}
{"ion_formed": "CC(C)C12CC[OH+]CC1CCCC(Cc1nn[nH]c1[Si](C)(C)C)C2", "atom": "O", "proton_affinity_kcal_per_mol": 204.8}

CC(C)C1C(C(=O)OC2NCCN2)CN1C#N

{"ion_formed": "CC(C)C1C(C(=O)OC2NCC[NH2+]2)CN1C#N", "atom": "N", "proton_affinity_kcal_per_mol": 225.1}
{"ion_formed": "CC(C)C1C(C(=O)OC2NCCN2)CN1C#[NH+]", "atom": "N", "proton_affinity_kcal_per_mol": 211.8}
{"ion_formed": "CC(C)C1C(C(=O)OC2NCCN2)C[NH+]1C#N", "atom": "N", "proton_affinity_kcal_per_mol": 202.1}